# Calculated geometry and vibrations (isolated molecules, Å, at the energy minimum)

## CCO/C=C/CO, C5H10O2

Frequencies (harmonic, cm-1): 76, 97, 142, 173, 245, 306, 321, 355, 366, 495, 668, 816, 844, 876, 942, 974, 1042, 1065, 1136, 1150, 1191, 1202, 1254, 1305, 1309, 1347, 1384, 1403, 1430, 1436, 1494, 1510, 1518, 1530, 1702, 3015, 3018, 3054, 3061, 3096, 3134, 3141, 3184, 3199, 3834
Zero-point energy: 4.020 eV
Entropy at 298.15 K (vibrations below 60 cm^-1 counted as 60): 374.8 J/(mol K)
Rotational constants (GHz): 9.104, 0.968, 0.925

17
C5H10O2
C -2.98 0.29 -0.62
C -1.49 0.41 -0.46
O -1.01 -0.84 0.02
C 0.32 -0.93 0.23
C 1.25 0.00 0.01
C 2.69 -0.28 0.31
O 3.21 0.56 1.34
H -3.23 -0.48 -1.35
H -3.39 1.24 -0.98
H -3.45 0.04 0.32
H -1.00 0.64 -1.41
H -1.22 1.19 0.25
H 0.58 -1.91 0.60
H 1.01 0.99 -0.35
H 3.31 -0.08 -0.56
H 2.81 -1.34 0.57
H 2.60 0.51 2.08

## CCO/C=C\CO, C5H10O2

Frequencies (harmonic, cm-1): 19, 46, 86, 137, 251, 266, 295, 324, 437, 546, 655, 763, 824, 907, 943, 944, 1024, 1058, 1113, 1161, 1164, 1189, 1226, 1284, 1311, 1362, 1395, 1411, 1431, 1463, 1494, 1510, 1520, 1532, 1720, 3016, 3054, 3054, 3058, 3104, 3135, 3141, 3153, 3200, 3840
Zero-point energy: 4.003 eV
Entropy at 298.15 K (vibrations below 60 cm^-1 counted as 60): 388.0 J/(mol K)
Rotational constants (GHz): 6.706, 1.073, 0.976

17
C5H10O2
C -1.89 1.45 -1.49
C -1.33 1.31 -0.10
O -0.37 0.26 -0.12
C 0.28 0.09 1.06
C 1.13 -0.92 1.28
C 1.47 -1.97 0.28
O 2.86 -1.98 -0.04
H -2.64 2.24 -1.52
H -1.11 1.69 -2.20
H -2.37 0.52 -1.80
H -2.12 1.07 0.62
H -0.85 2.24 0.22
H 0.08 0.84 1.82
H 1.62 -0.95 2.24
H 0.87 -1.84 -0.62
H 1.27 -2.96 0.69
H 3.09 -1.09 -0.33